# Isomers (calculated, isolated molecules, 298.15 K)

## C14H10O2 (±3 kJ/mol)

isomer: ΔH relative to the lowest isomer listed (kJ/mol)
C#Cc1ccc2cccc(C(=O)OC)c2c1: 14.3
C#Cc1cccc2ccc(OC(C)=O)cc12: 2.0
C#Cc1cccc2ccc(C(=O)OC)cc12: 0.0

## C10H12OSi (±2 kJ/mol)

[SiH3][C@@H]1[C@@H]2[C@H](Oc3ccccc3)[C@H]12: 118.7
[SiH3]C1=C[C@@H](Oc2ccccc2)C1: 45.5
[SiH3][C@H]1C=C[C@@H](c2ccco2)C=C1: 14.0
C=C([SiH3])/C=C\Oc1ccccc1: 0.0

## C12H9N3O (±1.1 kJ/mol)

C(=N/c1cccc2[nH]ccc12)/c1ccon1: 11.1
C(=N\c1cccc2[nH]ccc12)/c1ccon1: 0.0

## C8H13N3 (±0.9 kJ/mol)

C=C[C@@]1(C)CNCN[C@@H]1C#N: 0.5
C=C[C@@]1(C)CNCN[C@H]1C#N: 0.0

## C6H13NO (±0.8 kJ/mol)

NC[C@@H]1CC[C@@H](O)C1: 12.2
NC[C@@H]1CC[C@H](O)C1: 0.0

## C6H13N5 (±2 kJ/mol)

CC(C)(C)N(N)c1c[nH]nn1: 116.4
CN(c1nnn[nH]1)C(C)(C)C: 70.7
CC(C)CN(C)c1nn[nH]n1: 57.6
CC[C@@H](C)c1nnnn1CN: 31.0
CC(C)(C)c1n[nH]c(NN)n1: 0.0

## C6H8FNO (±0.8 kJ/mol)

C=C[C@@H]1NC(=O)[C@@H]1CF: 1.8
C=C[C@@H]1NC(=O)[C@H]1CF: 0.0

## C14H23N5O (±1.3 kJ/mol)

CCO[C@@H]1CC[C@H]2CCN[C@]2(Nc2cncnc2)NC1: 19.7
CCO[C@@H]1CC[C@@H]2CCN[C@]2(Nc2cncnc2)NC1: 10.2
CCO[C@@H]1CC[C@@H]2CCN[C@@]2(Nc2cncnc2)NC1: 8.0
CCO[C@@H]1CC[C@H]2CCN[C@@]2(Nc2cncnc2)NC1: 0.0